**Bonds broken and formed, computed (gas phase, 298.15 K, bond dissociation enthalpies in kJ/mol, ±3 kJ/mol)**

COc1coc(CCCc2cnsc2)c1 + ClCl (chlorine) → Cl (hydrogen chloride) + ClCOc1coc(CCCc2cnsc2)c1: ΔH -122.8 kJ/mol
  broken: H-C in COc1coc(CCCc2cnsc2)c1 412.3, Cl-Cl in ClCl (chlorine) 242.0
  formed: H-Cl in Cl (hydrogen chloride) 431.1, C-Cl in ClCOc1coc(CCCc2cnsc2)c1 346.0